## Conformers of CC(=O)OCOC(=N)CCC#N (calculated, isolated molecules, atoms numbered as in the SMILES, hydrogens last, ±0.1 kcal/mol)

conformer	shape	ΔE (kcal/mol)
1	C1-C2-O4-C5 176°; C2-O4-C5-O6 -74°; O4-C5-O6-C7 -76°; C5-O6-C7-N8 -12°; O6-C7-C9-C10 -49°	0.00
2	C1-C2-O4-C5 -180°; C2-O4-C5-O6 74°; O4-C5-O6-C7 -166°; C5-O6-C7-N8 -13°; O6-C7-C9-C10 -76°	1.92
3	C1-C2-O4-C5 177°; C2-O4-C5-O6 -83°; O4-C5-O6-C7 -71°; C5-O6-C7-N8 8°; O6-C7-C9-C10 -179°	2.04
4	C1-C2-O4-C5 178°; C2-O4-C5-O6 -81°; O4-C5-O6-C7 179°; C5-O6-C7-N8 2°; O6-C7-C9-C10 -55°	2.07
5	C1-C2-O4-C5 179°; C2-O4-C5-O6 -82°; O4-C5-O6-C7 -180°; C5-O6-C7-N8 3°; O6-C7-C9-C10 -52°	2.16